## Enthalpies of homolysis, computed (gas phase, 298.15 K, from a machine-learned potential, ±2 kJ/mol)

### CN(C)COc1cccc([N+](=O)[O-])c1

bond  radicals formed                                         enthalpy of homolysis (kJ/mol)
C-N   methyl radical, [CH3] + C[N]COc1cccc([N+](=O)[O-])c1    340
C-N   C[N]C + [CH2]Oc1cccc([N+](=O)[O-])c1                    347
C-O   [CH2]N(C)C + [O]c1cccc([N+](=O)[O-])c1                  278
C-O   CN(C)C[O] + O=[N+]([O-])c1c[c]ccc1                      430
C-H   [CH2]N(C)COc1cccc([N+](=O)[O-])c1 + hydrogen atom, [H]  394
C-H   CN(C)[CH]Oc1cccc([N+](=O)[O-])c1 + hydrogen atom, [H]   395
C-H   CN(C)COc1[c]ccc([N+](=O)[O-])c1 + hydrogen atom, [H]    474
C-H   CN(C)COc1c[c]cc([N+](=O)[O-])c1 + hydrogen atom, [H]    474
C-H   CN(C)COc1cc[c]c([N+](=O)[O-])c1 + hydrogen atom, [H]    487
C-H   CN(C)COc1[c]c([N+](=O)[O-])ccc1 + hydrogen atom, [H]    480
C-N   CN(C)COc1c[c]ccc1 + O=[N+][O-]                          309

### CN(C)c1cccc(OCBr)c1

bond  radicals formed                               enthalpy of homolysis (kJ/mol)
C-N   methyl radical, [CH3] + C[N]c1cccc(OCBr)c1    293
C-N   C[N]C + BrCOc1c[c]ccc1                        398
C-O   CN(C)c1c[c]ccc1 + [O]CBr                      420
C-O   CN(C)c1cccc([O])c1 + [CH2]Br                  276
C-Br  [CH2]Oc1cccc(N(C)C)c1 + bromine atom, [Br]    287
C-H   [CH2]N(C)c1cccc(OCBr)c1 + hydrogen atom, [H]  377
C-H   CN(C)c1[c]ccc(OCBr)c1 + hydrogen atom, [H]    470
C-H   CN(C)c1c[c]cc(OCBr)c1 + hydrogen atom, [H]    471
C-H   CN(C)c1cc[c]c(OCBr)c1 + hydrogen atom, [H]    477
C-H   CN(C)c1cccc(O[CH]Br)c1 + hydrogen atom, [H]   412
C-H   CN(C)c1[c]c(OCBr)ccc1 + hydrogen atom, [H]    465

### CN(C)c1cccc(OCC(=O)O)c1

bond  radicals formed                                   enthalpy of homolysis (kJ/mol)
C-N   methyl radical, [CH3] + C[N]c1cccc(OCC(=O)O)c1    293
C-N   C[N]C + O=C(O)COc1c[c]ccc1                        398
C-O   CN(C)c1c[c]ccc1 + [O]CC(=O)O                      426
C-O   CN(C)c1cccc([O])c1 + [CH2]C(=O)O                  247
C-C   [CH2]Oc1cccc(N(C)C)c1 + O=[C]O                    365
C-O   CN(C)c1cccc(OC[C]=O)c1 + hydroxyl radical, [OH]   455
C-H   [CH2]N(C)c1cccc(OCC(=O)O)c1 + hydrogen atom, [H]  379
C-H   CN(C)c1[c]ccc(OCC(=O)O)c1 + hydrogen atom, [H]    470
C-H   CN(C)c1c[c]cc(OCC(=O)O)c1 + hydrogen atom, [H]    471
C-H   CN(C)c1cc[c]c(OCC(=O)O)c1 + hydrogen atom, [H]    475
C-H   CN(C)c1cccc(O[CH]C(=O)O)c1 + hydrogen atom, [H]   369
O-H   CN(C)c1cccc(OCC([O])=O)c1 + hydrogen atom, [H]    462
C-H   CN(C)c1[c]c(OCC(=O)O)ccc1 + hydrogen atom, [H]    467

### CN(C)c1cccc(OCC(F)(F)F)c1

bond  radicals formed                                     enthalpy of homolysis (kJ/mol)
C-N   methyl radical, [CH3] + C[N]c1cccc(OCC(F)(F)F)c1    294
C-N   C[N]C + FC(F)(F)COc1c[c]ccc1                        399
C-O   CN(C)c1c[c]ccc1 + [O]CC(F)(F)F                      427
C-O   CN(C)c1cccc([O])c1 + [CH2]C(F)(F)F                  273
C-C   [CH2]Oc1cccc(N(C)C)c1 + F[C](F)F                    398
C-F   CN(C)c1cccc(OC[C](F)F)c1 + fluorine atom, [F]       533
C-H   [CH2]N(C)c1cccc(OCC(F)(F)F)c1 + hydrogen atom, [H]  380
C-H   CN(C)c1[c]ccc(OCC(F)(F)F)c1 + hydrogen atom, [H]    470
C-H   CN(C)c1c[c]cc(OCC(F)(F)F)c1 + hydrogen atom, [H]    470
C-H   CN(C)c1cc[c]c(OCC(F)(F)F)c1 + hydrogen atom, [H]    476
C-H   CN(C)c1cccc(O[CH]C(F)(F)F)c1 + hydrogen atom, [H]   405
C-H   CN(C)c1[c]c(OCC(F)(F)F)ccc1 + hydrogen atom, [H]    467

### CN(C)c1cccc(OCC(N)=O)c1

bond  radicals formed                                   enthalpy of homolysis (kJ/mol)
C-N   methyl radical, [CH3] + C[N]c1cccc(OCC(N)=O)c1    293
C-N   C[N]C + NC(=O)COc1c[c]ccc1                        399
C-O   CN(C)c1c[c]ccc1 + NC(=O)C[O]                      424
C-O   CN(C)c1cccc([O])c1 + [CH2]C(N)=O                  266
C-C   [CH2]Oc1cccc(N(C)C)c1 + N[C]=O                    359
C-N   CN(C)c1cccc(OC[C]=O)c1 + amino radical, [NH2]     427
C-H   [CH2]N(C)c1cccc(OCC(N)=O)c1 + hydrogen atom, [H]  379
C-H   CN(C)c1[c]ccc(OCC(N)=O)c1 + hydrogen atom, [H]    470
C-H   CN(C)c1c[c]cc(OCC(N)=O)c1 + hydrogen atom, [H]    470
C-H   CN(C)c1cc[c]c(OCC(N)=O)c1 + hydrogen atom, [H]    479
C-H   CN(C)c1cccc(O[CH]C(N)=O)c1 + hydrogen atom, [H]   379
N-H   CN(C)c1cccc(OCC([NH])=O)c1 + hydrogen atom, [H]   483
C-H   CN(C)c1[c]c(OCC(N)=O)ccc1 + hydrogen atom, [H]    466

### CN(C)c1cccc(OCC=O)c1

bond  radicals formed                                 enthalpy of homolysis (kJ/mol)
C-N   methyl radical, [CH3] + C[N]c1cccc(OCC=O)c1     293
C-N   C[N]C + O=CCOc1c[c]ccc1                         398
C-O   CN(C)c1c[c]ccc1 + [O]CC=O                       426
C-O   CN(C)c1cccc([O])c1 + [CH2]C=O                   239
C-C   [CH2]Oc1cccc(N(C)C)c1 + formyl radical, [CH]=O  332
C-H   [CH2]N(C)c1cccc(OCC=O)c1 + hydrogen atom, [H]   378
C-H   CN(C)c1[c]ccc(OCC=O)c1 + hydrogen atom, [H]     470
C-H   CN(C)c1c[c]cc(OCC=O)c1 + hydrogen atom, [H]     470
C-H   CN(C)c1cc[c]c(OCC=O)c1 + hydrogen atom, [H]     475
C-H   CN(C)c1cccc(O[CH]C=O)c1 + hydrogen atom, [H]    353
C-H   CN(C)c1cccc(OC[C]=O)c1 + hydrogen atom, [H]     377
C-H   CN(C)c1[c]c(OCC=O)ccc1 + hydrogen atom, [H]     463

### CN(C)c1cccc(OCCc2ccccc2)c1

bond  radicals formed                                        enthalpy of homolysis (kJ/mol)
C-N   methyl radical, [CH3] + C[N]c1cccc(OCCc2ccccc2)c1      289
C-N   C[N]C + [c]1cccc(OCCc2ccccc2)c1                        394
C-O   CN(C)c1c[c]ccc1 + [O]CCc1ccccc1                        426
C-O   CN(C)c1cccc([O])c1 + [CH2]Cc1ccccc1                    281
C-C   [CH2]Oc1cccc(N(C)C)c1 + benzyl radical, [CH2]c1ccccc1  318
C-C   [CH2]COc1cccc(N(C)C)c1 + phenyl radical, [c]1ccccc1    434
C-H   [CH2]N(C)c1cccc(OCCc2ccccc2)c1 + hydrogen atom, [H]    376
C-H   CN(C)c1[c]ccc(OCCc2ccccc2)c1 + hydrogen atom, [H]      468
C-H   CN(C)c1c[c]cc(OCCc2ccccc2)c1 + hydrogen atom, [H]      468
C-H   CN(C)c1cc[c]c(OCCc2ccccc2)c1 + hydrogen atom, [H]      475
C-H   CN(C)c1cccc(O[CH]Cc2ccccc2)c1 + hydrogen atom, [H]     402
C-H   CN(C)c1cccc(OC[CH]c2ccccc2)c1 + hydrogen atom, [H]     375
C-H   CN(C)c1cccc(OCCc2[c]cccc2)c1 + hydrogen atom, [H]      470
C-H   CN(C)c1cccc(OCCc2c[c]ccc2)c1 + hydrogen atom, [H]      471
C-H   CN(C)c1cccc(OCCc2cc[c]cc2)c1 + hydrogen atom, [H]      472
C-H   CN(C)c1[c]c(OCCc2ccccc2)ccc1 + hydrogen atom, [H]      465

### CN(C)c1cccc(OCCl)c1

bond  radicals formed                               enthalpy of homolysis (kJ/mol)
C-N   methyl radical, [CH3] + C[N]c1cccc(OCCl)c1    292
C-N   C[N]C + ClCOc1c[c]ccc1                        397
C-O   CN(C)c1c[c]ccc1 + [O]CCl                      419
C-O   CN(C)c1cccc([O])c1 + [CH2]Cl                  272
C-Cl  [CH2]Oc1cccc(N(C)C)c1 + chlorine atom, [Cl]   346
C-H   [CH2]N(C)c1cccc(OCCl)c1 + hydrogen atom, [H]  377
C-H   CN(C)c1[c]ccc(OCCl)c1 + hydrogen atom, [H]    469
C-H   CN(C)c1c[c]cc(OCCl)c1 + hydrogen atom, [H]    470
C-H   CN(C)c1cc[c]c(OCCl)c1 + hydrogen atom, [H]    477
C-H   CN(C)c1cccc(O[CH]Cl)c1 + hydrogen atom, [H]   404
C-H   CN(C)c1[c]c(OCCl)ccc1 + hydrogen atom, [H]    466